## Computed proton affinities (isolated molecules, 298.15 K, machine-learned potential, ±2 kJ/mol)

### CC(O)(C#N)C(=O)O

ion formed             atom  proton affinity (kJ/mol)
CC(O)(C#[NH+])C(=O)O   N     773.0
CC(O)(C#N)C(O)=[OH+]   O     760.4
CC([OH2+])(C#N)C(=O)O  O     731.6
CC(O)(C#N)C(=O)[OH2+]  O     676.1

### NC(=O)c1ccnc([N+](=O)[O-])c1

ion formed                        atom  proton affinity (kJ/mol)
NC(=O)c1cc[nH+]c([N+](=O)[O-])c1  N     864.3
NC(=[OH+])c1ccnc([N+](=O)[O-])c1  O     820.4

### Fc1ccc(-c2ccno2)cc1

ion formed               atom  proton affinity (kJ/mol)
Fc1ccc(-c2cc[nH+]o2)cc1  N     876.0

### COCS(=O)(=O)NC[N+](=O)[O-]

ion formed                      atom  proton affinity (kJ/mol)
C[OH+]CS(=O)(=O)NC[N+](=O)[O-]  O     804.9
COCS(=O)(=[OH+])NC[N+](=O)[O-]  O     787.7